**Torsional energies, computed (gas phase, the rest relaxed at each angle, atoms numbered as in the SMILES, hydrogens last, machine-learned potential, ±0.1 kcal/mol)**

C=CC/C=C/C

C2-C3-C4-C5 angle (degrees): torsional energy (kcal/mol)
-120: 0.0
-60: 1.9
0: 0.5
60: 1.9
120: 0.0
180: 2.4

C=C(C)c1cc(=O)[nH]c(=O)[nH]1

C1-C2-C4-C5 angle (degrees): torsional energy (kcal/mol)
-120: 2.0
-60: 2.0
0: 2.3
60: 2.0
120: 2.0
180: 0.1

CC[C@@H](Br)CCl

C1-C2-C3-Br4 angle (degrees): torsional energy (kcal/mol)
-120: 6.2
-60: 0.3
0: 5.4
60: 0.0
120: 3.2
180: 2.6